# Computed heats of reaction (isolated molecules, 298.15 K, from a machine-learned potential, ±2 kJ/mol)

| reaction | reaction enthalpy (kJ/mol) | Gibbs energy of reaction (kJ/mol) | log10 K |
| --- | --- | --- | --- |
| CN1CCCC1S + ClCl ⇌ CN1CC(Cl)CC1S + Cl | -127.6 | -123.7 | 21.7 |
| CN1CCCC1S + ClCl ⇌ SC1CCCN1CCl + Cl | -142.1 | -140.4 | 24.6 |
| CC(=O)C1CCOC1=O + NO ⇌ CC(=NO)C1CCOC1=O + O | -41.5 | -36.0 | 6.3 |
| CC(=O)C1CCOC1=O + ClCl ⇌ O=C(CCl)C1CCOC1=O + Cl | -101.7 | -99.5 | 17.4 |
| CC(=O)NCC#CCF + [H][H] ⇌ CC(=O)NCC=CCF | -182.4 | -142.0 | 24.9 |
| CC(=O)NCC#CCF + C ⇌ CC#CCF + CNC(C)=O | 5.2 | -7.4 | 1.3 |